Calculated positions (pm), relaxed molecules. Atoms in no particular order

atom x y z
H1 -97.0 -127.1 -217.6
C2 166.9 67.7 -299.2
H3 155.6 -58.2 192.9
O4 32.7 104.4 222.5
H5 0.3 -169.2 32.5
N6 55.7 -32.0 -636.5
H7 -34.4 -56.5 -674.0
C8 -196.9 -24.8 543.1
C9 -41.0 55.4 325.8
C10 -143.1 -118.9 456.5
H11 -74.7 255.0 393.4
C12 81.2 9.9 -72.6
H13 -161.7 -224.2 472.8
H14 -105.1 -25.3 41.5
H15 97.8 43.8 -687.5
C16 -65.3 -80.1 347.5
H17 -257.2 -56.0 627.0
H18 -25.3 -155.1 281.0
C19 -24.6 -74.9 -278.8
C20 -2.1 -60.1 33.3
C21 -94.9 150.6 412.5
C22 92.7 10.4 135.4
C23 59.1 -17.8 -497.9
H24 245.1 127.1 -253.9
C25 -32.8 -84.6 -417.1
C26 -172.2 110.4 520.1
C27 159.3 58.7 -437.0
H28 -213.3 185.0 586.7
C29 74.9 1.1 -217.3
H30 240.2 145.0 9.7
C31 158.5 74.8 16.9
H32 231.7 110.3 -498.7
H33 -110.6 -144.4 -462.7

Bonds of each atom but hydrogen, with their lengths:
C2: H24 108.1, C27 138.3, C29 140.0
O4: C9 136.0, C22 141.5
N6: H7 100.6, H15 100.6, C23 139.4
C8: C10 138.7, H17 107.9, C26 139.3
C9: O4 136.0, C16 139.4, C21 139.6
C10: C8 138.7, H13 108.2, C16 139.4
C12: C20 151.8, C29 145.1, C31 134.9
C16: C9 139.4, C10 139.4, H18 107.9
C19: H1 108.2, C25 138.9, C29 139.5
C20: H5 109.1, C12 151.8, H14 109.0, C22 156.1
C21: C9 139.6, H11 108.0, C26 138.5
C22: H3 109.4, O4 141.5, C20 156.1, C31 150.1
C23: N6 139.4, C25 139.4, C27 140.0
C25: C19 138.9, C23 139.4, H33 108.2
C26: C8 139.3, C21 138.5, H28 108.1
C27: C2 138.3, C23 140.0, H32 108.2
C29: C2 140.0, C12 145.1, C19 139.5
C31: C12 134.9, C22 150.1, H30 108.0

Double bond: C12=C31
Aromatic bonds: C2:C27, C2:C29, C8:C10, C8:C26, C9:C16, C9:C21, C10:C16, C19:C25, C19:C29, C21:C26, C23:C25, C23:C27

C22 [C@@H]: H3, O4, C20 clockwise seen from C31

SMILES: Nc1ccc(C2=C[C@@H](Oc3ccccc3)C2)cc1

Atoms in the order of the SMILES: N6, C23, C25, C19, C29, C12, C31, C22, O4, C9, C21, C26, C8, C10, C16, C20, C2, C27


atom x y z
H1 -62.4 -173.8 -112.0
C2 257.2 -106.0 -225.0
H3 0.2 209.3 337.6
H4 -352.1 10.1 201.9
C5 10.5 128.0 137.5
C6 -57.6 58.4 37.9
N7 325.3 -109.5 -342.2
H8 108.8 77.6 -93.8
C9 34.5 -123.8 -108.6
H10 86.9 -158.7 -19.4
C11 -180.4 111.5 279.1
H12 -242.5 -36.5 -16.7
O13 -182.6 203.4 490.5
O14 307.2 -64.5 -121.9
H15 419.0 -73.6 -344.2
N16 -246.2 140.5 407.2
H17 281.1 -136.0 -428.0
C18 -188.5 15.6 61.2
C19 -250.9 41.9 182.0
C20 115.7 -160.5 -231.4
C21 -50.6 155.3 259.3
H22 112.0 160.8 120.0
O23 -360.4 100.0 422.6
Br24 -87.5 99.4 -242.2
H25 66.8 -125.3 -322.3
C26 13.5 25.7 -90.0
H27 123.0 -269.2 -239.2

Bonds of each atom but hydrogen, with their lengths:
C2: N7 135.6, O14 121.9, C20 151.8
C5: C6 139.3, C21 139.0, H22 108.1
C6: C5 139.3, C18 139.7, C26 149.9
N7: C2 135.6, H15 100.4, H17 100.1
C9: H1 109.1, H10 109.2, C20 151.7, C26 152.1
C11: N16 146.9, C19 138.7, C21 138.4
O13: N16 122.2
O14: C2 121.9
N16: C11 146.9, O13 122.2, O23 122.1
C18: C6 139.7, H12 108.2, C19 138.5
C19: H4 107.9, C11 138.7, C18 138.5
C20: C2 151.8, C9 151.7, H25 109.1, H27 109.2
C21: H3 107.8, C5 139.0, C11 138.4
O23: N16 122.1
Br24: C26 197.0
C26: C6 149.9, H8 108.6, C9 152.1, Br24 197.0

Double bonds: C2=O14, O13=N16
Aromatic bonds: C5:C6, C5:C21, C6:C18, C11:C19, C11:C21, C18:C19

C26 [C@@H]: H8, Br24, C6 clockwise seen from C9

SMILES: NC(=O)CC[C@@H](Br)c1ccc([N+](=O)[O-])cc1

Atoms in the order of the SMILES: N7, C2, O14, C20, C9, C26, Br24, C6, C18, C19, C11, N16, O13, O23, C21, C5


atom x y z
H1 -269.1 55.6 54.5
H2 69.7 299.2 155.9
H3 125.4 -173.2 -153.4
C4 117.7 141.5 -231.9
H5 205.9 108.8 -286.1
H6 -222.8 338.8 -45.9
H7 -137.0 -61.3 65.1
C8 37.5 -294.1 -2.6
H9 -204.2 -18.4 -91.9
H10 35.4 -238.9 206.8
C11 102.7 -186.4 -48.3
H12 249.5 83.1 45.6
H13 8.7 -369.0 -75.1
H14 -97.8 -499.3 113.8
H15 -86.0 248.3 221.1
Si16 -55.7 161.4 -8.6
H17 -169.3 272.5 -199.6
C18 201.6 25.1 -33.3
C19 97.3 107.3 -104.0
C20 3.3 -315.1 136.8
H21 279.0 -9.1 -102.8
C22 -0.6 216.1 161.4
C23 -135.4 303.1 -100.5
C24 -177.5 21.0 6.2
H25 -66.7 387.0 -112.8
H26 47.9 133.9 214.3
C27 -64.6 -421.6 181.5
H28 -88.1 -433.2 286.3
H29 48.0 203.9 -286.3
O30 144.9 -87.3 34.4

Bonds of each atom but hydrogen, with their lengths:
C4: H5 108.6, C19 134.0, H29 108.2
C8: C11 133.9, H13 108.1, C20 145.1
C11: H3 108.3, C8 133.9, O30 135.8
Si16: C19 188.2, C22 186.9, C23 186.8, C24 186.5
C18: H12 109.0, C19 150.4, H21 109.5, O30 142.9
C19: C4 134.0, Si16 188.2, C18 150.4
C20: C8 145.1, H10 108.3, C27 134.0
C22: H2 109.0, H15 109.1, Si16 186.9, H26 109.1
C23: H6 109.1, Si16 186.8, H17 109.1, H25 109.1
C24: H1 109.2, H7 109.0, H9 109.0, Si16 186.5
C27: H14 108.3, C20 134.0, H28 108.0
O30: C11 135.8, C18 142.9

Double bonds: C4=C19, C8=C11, C20=C27

C8=C11 Z: C20 and O30 on the same side

SMILES: C=C/C=C\OCC(=C)[Si](C)(C)C

Atoms in the order of the SMILES: C27, C20, C8, C11, O30, C18, C19, C4, Si16, C22, C24, C23


atom x y z
H1 -120.2 -91.5 -224.1
C2 -138.4 -97.8 -116.4
H3 -251.1 16.2 27.8
C4 -187.4 35.7 -58.7
O5 253.4 -99.8 101.1
H6 -242.9 97.1 -129.0
B7 166.6 5.7 99.7
C8 -60.8 104.7 -8.0
Cl9 9.2 212.8 -136.2
H10 -209.5 -178.8 -100.6
C11 -8.7 -118.9 -43.7
H12 -76.8 170.7 76.6
H13 268.5 129.5 215.6
H14 331.8 -87.4 154.7
H15 45.1 -212.8 -44.4
C16 35.3 -8.1 18.0
O17 186.1 122.8 167.3

Bonds of each atom but hydrogen, with their lengths:
C2: H1 109.4, C4 153.5, H10 108.9, C11 150.2
C4: C2 153.5, H3 109.2, H6 108.6, C8 152.8
O5: B7 136.6, H14 95.8
B7: O5 136.6, C16 155.3, O17 136.6
C8: C4 152.8, Cl9 181.7, H12 108.5, C16 150.4
Cl9: C8 181.7
C11: C2 150.2, H15 108.2, C16 134.2
C16: B7 155.3, C8 150.4, C11 134.2
O17: B7 136.6, H13 95.7

Double bond: C11=C16

SMILES: OB(O)C1=CCC[C@@H]1Cl

Atoms in the order of the SMILES: O5, B7, O17, C16, C11, C2, C4, C8, Cl9